Geometry, calculated (gas phase, Å, at the energy minimum)

38
C13H15BrF3N3O3
H -5.8215 -1.5939 -3.1247
Br -0.8648 -1.0047 2.2325
H 1.0496 2.5017 -1.3762
C 2.8599 0.2046 1.5378
H 3.5366 0.5197 2.3306
N -0.8692 2.2122 1.3962
N -3.3138 0.2498 -2.1437
N -0.4908 1.4320 0.2746
F 2.3839 -3.8235 2.5600
C 1.8027 1.7143 -1.4137
C -4.6268 0.1244 -3.9339
C 3.4974 -3.1000 2.6217
F 4.5273 -3.8716 2.3353
H -5.0660 0.3201 -4.8960
H -2.9835 1.6242 -3.7426
C -4.2048 -0.7860 -1.9150
C -5.0237 -0.8832 -3.0024
F 3.6214 -2.6882 3.8898
C 0.3708 -0.8776 0.6756
C -2.3398 0.6459 -1.3005
H 3.4110 0.1826 0.5980
O 1.4786 -1.6655 0.8603
H 1.9243 -1.2657 2.8212
H -1.6213 1.7377 1.8864
C 1.6528 1.1317 1.4573
C -3.5782 0.8037 -3.3853
H 1.9436 2.1535 1.2234
C -1.4620 0.9976 -0.5501
O 1.3017 0.5022 -0.8761
H 2.7020 2.0441 -0.8898
H -1.2271 3.0883 1.0387
C 0.7024 0.6033 0.3952
H -0.1990 -1.2960 -0.1461
C 2.3927 -1.1977 1.8353
H 2.0542 1.5003 -2.4474
H 1.1316 1.1667 2.4110
O 3.5019 -2.0653 1.7590
H -4.1542 -1.3417 -0.9965
SMILES: CO[C@]1(N(N)C#Cn2cccc2)CC[C@H](OC(F)(F)F)O[C@H]1Br